Geometry and vibrations (calculated, isolated molecules, Å, at the energy minimum):

CSc1c(NO)cc2cccc(P(C)C)c2c1C=O, C14H16NO2PS

35
CSc1c(NO)cc2cccc(P(C)C)c2c1C=O
H -1.1779 -3.6908 1.1532
H -0.1525 5.5541 0.0918
H 0.3915 -1.0213 -2.6901
H -2.4330 2.8610 -2.3327
P 0.6355 -2.7381 -0.1917
C 0.8441 -0.3839 3.1958
C 0.7182 0.8898 2.7139
C 0.5389 -1.3142 0.9642
C -0.0192 1.6064 -1.3610
N -0.0697 3.9957 -0.9634
O -1.4830 -1.1534 -1.9551
H 0.3009 4.0806 -1.9031
H 1.3203 -4.2263 1.6700
H -2.4860 2.2865 -4.0146
H 1.0264 -0.5556 4.2475
H 0.9135 -2.4723 2.7167
C -0.3442 -0.7333 -1.9311
H 0.4704 3.2667 1.5557
C -0.9835 -3.5514 0.0894
H -0.9745 -4.5231 -0.4049
H 0.8070 1.7434 3.3726
H -2.5768 1.1099 -2.6798
C 0.0597 0.3053 -0.9143
H 1.8599 -4.7807 0.0816
C 0.4739 1.1189 1.3377
C 0.1313 2.6996 -0.4628
H -1.7724 -2.9452 -0.3512
C 0.7672 -1.4803 2.3138
C 0.3607 2.4458 0.8629
C 1.7280 -3.9021 0.7128
C -2.1507 2.0561 -3.0061
C 0.3499 0.0107 0.4524
S -0.3485 1.9121 -3.0784
O 0.5708 4.9761 -0.1625
H 2.7041 -3.4466 0.8708

Harmonic vibrations (cm^-1): 29, 58, 76, 86, 99, 115, 128, 143, 156, 165, 186, 196, 204, 208, 230, 245, 260, 271, 290, 314, 347, 350, 365, 392, 411, 434, 489, 506, 548, 577, 616, 623, 671, 693, 720, 723, 730, 736, 784, 803, 824, 834, 854, 883, 889, 915, 923, 951, 966, 977, 987, 990, 1002, 1033, 1068, 1072, 1118, 1168, 1203, 1235, 1274, 1315, 1329, 1350, 1352, 1374, 1390, 1397, 1402, 1419, 1462, 1464, 1466, 1473, 1481, 1482, 1489, 1492, 1532, 1598, 1639, 1651, 1715, 3027, 3029, 3032, 3046, 3115, 3116, 3133, 3140, 3146, 3150, 3177, 3190, 3203, 3209, 3505, 3821
Zero-point energy: 170.8 kcal/mol
Entropy at 298.15 K (vibrations below 60 cm^-1 counted as 60): 600.0 J/(mol K)
Rotational constants (GHz): 0.492, 0.244, 0.176

CS(=O)(=O)O[C@H]1CCC[C@H]1C#N, C7H11NO3S

23
CS(=O)(=O)O[C@H]1CCC[C@H]1C#N
H -2.1433 -1.0292 -0.5573
C -0.9261 0.7116 -0.9526
H 1.3650 1.3036 3.5898
O 2.5917 0.0727 1.3177
H -0.5555 -1.7724 -2.9222
S 1.3380 -0.2773 1.8998
H 0.6796 1.9716 2.0827
H 1.6645 -1.3754 -1.2798
C -1.6363 1.4497 0.0861
C 0.6961 1.1177 2.7537
H 1.1785 1.0518 -0.3667
C 0.4617 0.2469 -0.5085
H -0.7871 1.3770 -1.8062
H -2.3506 -0.3927 -2.1819
O 1.2020 -1.4265 2.7180
N -2.1695 2.0273 0.9342
H -0.4843 -2.4403 -1.3020
C -1.6192 -0.5913 -1.4031
H -0.3060 0.8823 3.0973
C 0.8372 -0.7437 -1.5922
C -0.4667 -1.5137 -1.8699
H 1.1541 -0.1813 -2.4718
O 0.2762 -0.4685 0.7350

Harmonic vibrations (cm^-1): 30, 56, 60, 108, 124, 160, 208, 223, 281, 304, 334, 393, 461, 512, 522, 532, 546, 639, 671, 767, 802, 826, 886, 907, 938, 962, 983, 992, 997, 1026, 1048, 1074, 1132, 1180, 1213, 1223, 1254, 1294, 1306, 1314, 1339, 1348, 1370, 1380, 1397, 1426, 1456, 1468, 1488, 1498, 1521, 2295, 3059, 3068, 3070, 3082, 3090, 3122, 3123, 3136, 3146, 3174, 3187
Zero-point energy: 115.1 kcal/mol
Entropy at 298.15 K (vibrations below 60 cm^-1 counted as 60): 460.2 J/(mol K)
Rotational constants (GHz): 1.227, 0.705, 0.532

N#Cc1ccc(CC(=N)c2ccc(Cl)cc2)cc1, C15H11ClN2

29
N#Cc1ccc(CC(=N)c2ccc(Cl)cc2)cc1
H 0.7163 -2.1549 -1.9562
C -0.0917 -1.7363 2.5605
N 1.6486 5.0831 -2.5593
C 0.4650 -0.0722 -1.5466
C -0.0151 2.0029 -2.6963
H -0.9171 -1.7023 -1.5086
C -0.3165 0.6760 -2.4268
C -2.2256 -0.0287 2.0319
H 0.7383 -2.4010 2.7481
H -1.1724 0.2169 -2.9039
H -1.7088 -0.2432 -0.0209
C -0.8461 -1.2367 3.6087
C -0.3880 -1.3952 1.2365
H 2.1719 -0.0297 -0.2426
C 1.0841 2.5991 -2.0769
C 1.8745 1.8610 -1.1951
H 1.8673 -3.0724 -0.4049
H -3.0536 0.6366 1.8387
H 2.7217 2.3296 -0.7161
C 1.3974 3.9733 -2.3430
H -0.6188 -1.4987 4.6314
N 1.3832 -2.7639 0.4357
C 0.4387 -1.9559 0.1365
H -0.6249 2.5796 -3.3760
C 0.1352 -1.5239 -1.2808
C 1.5624 0.5347 -0.9356
Cl -2.8549 0.2436 4.6393
C -1.4602 -0.5373 0.9884
C -1.9109 -0.3841 3.3341

Harmonic vibrations (cm^-1): 16, 27, 41, 78, 87, 104, 150, 174, 235, 262, 302, 320, 322, 405, 407, 413, 438, 462, 489, 530, 548, 554, 603, 640, 654, 666, 708, 723, 763, 783, 825, 836, 846, 858, 868, 911, 961, 968, 979, 994, 1002, 1031, 1041, 1045, 1121, 1126, 1131, 1190, 1197, 1201, 1206, 1216, 1229, 1295, 1311, 1326, 1328, 1354, 1396, 1436, 1447, 1482, 1532, 1548, 1609, 1613, 1642, 1659, 1669, 2280, 3040, 3086, 3180, 3186, 3200, 3206, 3210, 3211, 3216, 3220, 3463
Zero-point energy: 138.4 kcal/mol
Entropy at 298.15 K (vibrations below 60 cm^-1 counted as 60): 524.5 J/(mol K)
Rotational constants (GHz): 0.570, 0.197, 0.162